Calculated conformers (gas phase, atoms numbered as in the SMILES, hydrogens last, ±0.1 kcal/mol)

**COc1cnn(P(C)C)c1**

conformer: shape | relative energy (kcal/mol)
1: C1-O2-C3-C4 -180°; N5-N6-P7-C8 51° | 0.00
2: C1-O2-C3-C4 0°; N5-N6-P7-C8 51° | 0.84
3: C1-O2-C3-C4 180°; N5-N6-P7-C8 130° | 2.92
4: C1-O2-C3-C4 1°; N5-N6-P7-C8 129° | 3.54

**COc1cnnc(B(O)O)c1**

1: C1-O2-C3-C4 -179°; N6-C7-B8-O9 180°; C7-B8-O9-H16 -180°; C7-B8-O10-H17 0°; hydrogen bond O10-H···N6 2.23 Å | 0.00
2: C1-O2-C3-C4 0°; N6-C7-B8-O9 180°; C7-B8-O9-H16 -180°; C7-B8-O10-H17 0°; hydrogen bond O10-H···N6 2.22 Å | 1.01

**COc1cnnc(B(O)OCC(F)F)c1OC(F)(F)F**

1: C1-O2-C3-C4 0°; N6-C7-B8-O9 -4°; C7-B8-O9-H25 1°; C7-B8-O10-C11 -178°; B8-O10-C11-C12 142°; hydrogen bond O9-H···N6 2.14 Å | 0.00
2: C1-O2-C3-C4 1°; N6-C7-B8-O9 4°; C7-B8-O9-H25 -1°; C7-B8-O10-C11 -178°; B8-O10-C11-C12 121°; hydrogen bond O9-H···N6 2.15 Å | 1.07
3: C1-O2-C3-C4 0°; N6-C7-B8-O9 5°; C7-B8-O9-H25 -1°; C7-B8-O10-C11 179°; B8-O10-C11-C12 175°; hydrogen bond O9-H···N6 2.16 Å | 1.14
4: C1-O2-C3-C4 153°; N6-C7-B8-O9 4°; C7-B8-O9-H25 -1°; C7-B8-O10-C11 179°; B8-O10-C11-C12 162°; hydrogen bond O9-H···N6 2.14 Å | 1.68
5: C1-O2-C3-C4 0°; N6-C7-B8-O9 35°; C7-B8-O9-H25 -6°; C7-B8-O10-C11 11°; B8-O10-C11-C12 137° | 6.09